Computed electron affinities of radicals (gas phase, 298.15 K, ±2 kJ/mol):

| radical | anion | electron affinity (kJ/mol) |
| --- | --- | --- |
| [NH]CCC=NO | [NH-]CCC=NO | 99.2 |
| NC(CCc1ccccc1)=N[O] | NC(CCc1ccccc1)=N[O-] | 159.2 |
| NCCC=N[O] | NCCC=N[O-] | 164.3 |
| NC(Cc1cccs1)=N[O] | NC(Cc1cccs1)=N[O-] | 169.9 |
| [NH]C(CCc1ccccc1)=NO | [NH-]C(CCc1ccccc1)=NO | 184.9 |
| [NH]C(Cc1cccs1)=NO | [NH-]C(Cc1cccs1)=NO | 193.0 |
| NCC(F)=N[O] | NCC(F)=N[O-] | 193.9 |
| NC(=O)[CH]C=NO | NC(=O)[CH-]C=NO | 194.2 |
| NC(=O)[CH]C(=NO)C1CCC1 | NC(=O)[CH-]C(=NO)C1CCC1 | 204.0 |
| N#Cc1ccc(CC=N[O])cc1 | N#Cc1ccc(CC=N[O-])cc1 | 206.9 |
| NCC([O])=NO | NCC([O-])=NO | 213.1 |
| NC(=O)CC(=N[O])C1CCC1 | NC(=O)CC(=N[O-])C1CCC1 | 225.7 |
| NC(=O)CC=N[O] | NC(=O)CC=N[O-] | 226.3 |
| NC(=O)C(CC1CC1)=N[O] | NC(=O)C(CC1CC1)=N[O-] | 229.9 |
| NC(=O)[CH]C(=NO)c1ccc(Cl)cc1 | NC(=O)[CH-]C(=NO)c1ccc(Cl)cc1 | 230.0 |
| NC(=O)C(CCc1ccccc1)=N[O] | NC(=O)C(CCc1ccccc1)=N[O-] | 238.7 |
| NC(=O)C(CCCO)=N[O] | NC(=O)C(CCCO)=N[O-] | 254.5 |
| NC(=O)CC(=N[O])c1ccc(Cl)cc1 | NC(=O)CC(=N[O-])c1ccc(Cl)cc1 | 264.3 |
| [NH]C(=O)C(CC1CC1)=NO | [NH-]C(=O)C(CC1CC1)=NO | 294.2 |
| [NH]C(=O)CC=NO | [NH-]C(=O)CC=NO | 299.4 |
| [NH]C(=O)C(CCc1ccccc1)=NO | [NH-]C(=O)C(CCc1ccccc1)=NO | 300.5 |
| [NH]C(=O)CC(=NO)C1CCC1 | [NH-]C(=O)CC(=NO)C1CCC1 | 301.8 |
| [NH]C(=O)CC(=NO)c1ccc(Cl)cc1 | [NH-]C(=O)CC(=NO)c1ccc(Cl)cc1 | 312.2 |
| [NH]C(=O)C(CCCO)=NO | [NH-]C(=O)C(CCCO)=NO | 332.5 |